Calculated bond strengths of CC(=O)Nc1cocn1 (gas phase, 298.15 K, machine-learned potential, ±2 kJ/mol)

bond  radicals formed           bond dissociation enthalpy (kJ/mol)
C-N   C[C]=O + [NH]c1cocn1      349
C-C   [CH3] + O=[C]Nc1cocn1     377
C-H   [CH2]C(=O)Nc1cocn1 + [H]  410
N-H   CC(=O)[N]c1cocn1 + [H]    410
C-N   CC([NH])=O + [c]1cocn1    498
C-H   CC(=O)Nc1co[c]n1 + [H]    499
C-H   CC(=O)Nc1[c]ocn1 + [H]    518